Computed conformers of N#COCCC1OCCCO1 (gas phase, atoms numbered as in the SMILES, hydrogens last, machine-learned potential, ±0.1 kcal/mol):

conformer,shape,ΔE (kcal/mol)
1,C2-O3-C4-C5 -64°; O3-C4-C5-C6 -62°; C4-C5-C6-O7 -178°; C5 on C6 equatorial,0.00
2,C2-O3-C4-C5 -178°; O3-C4-C5-C6 65°; C4-C5-C6-O7 57°; C5 on C6 equatorial,0.17
3,C2-O3-C4-C5 -68°; O3-C4-C5-C6 175°; C4-C5-C6-O7 53°; C5 on C6 equatorial,0.91
4,C2-O3-C4-C5 179°; O3-C4-C5-C6 -176°; C4-C5-C6-O7 -180°; C5 on C6 equatorial,1.21
5,C2-O3-C4-C5 -173°; O3-C4-C5-C6 85°; C4-C5-C6-O7 178°; C5 on C6 equatorial,2.96